Conformers, calculated (isolated molecules, atoms numbered as in the SMILES, hydrogens last, machine-learned potential, ±0.004 eV)

CS(=O)(=O)c1csc([N+](=O)[O-])n1

conformer	shape	energy above the lowest (eV)
1	C1-S2-C5-C6 129°; S7-C8-N9-O10 2°	0.000
2	C1-S2-C5-C6 -179°; S7-C8-N9-O10 180°	0.079

CC(=O)N[C@H]1C=C([SiH3])C1

conformer	shape	energy above the lowest (eV)
1	C1-C2-N4-C5 179°; C2-N4-C5-C6 143°	0.000
2	C1-C2-N4-C5 175°; C2-N4-C5-C6 155°	0.000
3	C1-C2-N4-C5 -12°; C2-N4-C5-C6 173°	0.090

C=C(/C=C/c1ccc(C#N)cc1)SC

conformer	shape	energy above the lowest (eV)
1	C1-C2-C3-C4 -168°; C3-C4-C5-C6 -169°; C1-C2-S13-C14 -116°	0.000
2	C1-C2-C3-C4 -43°; C3-C4-C5-C6 -13°; C1-C2-S13-C14 135°	0.067
3	C1-C2-C3-C4 -42°; C3-C4-C5-C6 -176°; C1-C2-S13-C14 135°	0.071
4	C1-C2-C3-C4 -27°; C3-C4-C5-C6 -171°; C1-C2-S13-C14 -116°	0.164

CN[C@](N)(Nc1ccccn1)N[C@@H](NN)c1nnnn1C

conformer	shape	energy above the lowest (eV)
1	C1-N2-C3-N4 -45°; N2-C3-N4-H26 -179°; N2-C3-N5-C6 69°; C3-N5-C6-C7 160°; N2-C3-N12-C13 67°; hydrogen bond N2-H···N11 2.09 Å; hydrogen bond N5-H···N17 1.94 Å; hydrogen bond N15-H···N2 2.19 Å	0.000
2	C1-N2-C3-N4 -67°; N2-C3-N4-H26 -14°; N2-C3-N5-C6 -32°; C3-N5-C6-C7 155°; N2-C3-N12-C13 88°; hydrogen bond N2-H···N11 2.10 Å	0.132
3	C1-N2-C3-N4 -68°; N2-C3-N4-H26 -12°; N2-C3-N5-C6 -34°; C3-N5-C6-C7 157°; N2-C3-N12-C13 92°; hydrogen bond N2-H···N11 2.08 Å	0.196
4	C1-N2-C3-N4 55°; N2-C3-N4-H26 -50°; N2-C3-N5-C6 -65°; C3-N5-C6-C7 -168°; N2-C3-N12-C13 -57°; hydrogen bond N2-H···N11 2.20 Å; hydrogen bond N12-H···N11 2.27 Å	0.201
5	C1-N2-C3-N4 -46°; N2-C3-N4-H26 -57°; N2-C3-N5-C6 71°; C3-N5-C6-C7 162°; N2-C3-N12-C13 158°; hydrogen bond N2-H···N11 2.17 Å; hydrogen bond N15-H···N4 2.28 Å	0.272

Nc1cc(Cl)ccc1S(N)(=O)=O

conformer	shape	energy above the lowest (eV)
1	H13-N1-C2-C3 -145°; C7-C8-S9-N10 -111°; C8-S9-N10-H18 68°; hydrogen bond N1-H···O11 2.07 Å	0.000
2	H13-N1-C2-C3 -153°; C7-C8-S9-N10 -106°; C8-S9-N10-H18 -126°; hydrogen bond N1-H···O11 2.04 Å	0.060
3	H13-N1-C2-C3 162°; C7-C8-S9-N10 -39°; C8-S9-N10-H18 135°; hydrogen bond N1-H···O12 1.96 Å	0.147

OB(O)/C=N\Cc1cccs1

conformer	shape	energy above the lowest (eV)
1	H12-O1-B2-O3 0°; O1-B2-O3-H13 177°; O1-B2-C4-N5 128°; C4-N5-C6-C7 105°; N5-C6-C7-C8 151°	0.000
2	H12-O1-B2-O3 -180°; O1-B2-O3-H13 1°; O1-B2-C4-N5 164°; C4-N5-C6-C7 106°; N5-C6-C7-C8 96°	0.057
3	H12-O1-B2-O3 179°; O1-B2-O3-H13 -1°; O1-B2-C4-N5 154°; C4-N5-C6-C7 -119°; N5-C6-C7-C8 -116°	0.079